# Computed tautomers (gas phase, 298.15 K, ±0.5 kcal/mol)

{"tautomer_a": "CS(=O)(=O)C=C(O)c1cccc(C=O)c1", "tautomer_b": "CS(=O)(=O)CC(=O)c1cccc(C=O)c1", "delta_h_a_to_b_kcal_per_mol": -3.5, "delta_g_a_to_b_kcal_per_mol": -3.9, "b_at_equilibrium": ">99"}
{"tautomer_a": "C=C(O)OCN=CCBr", "tautomer_b": "CC(=O)OCN=CCBr", "delta_h_a_to_b_kcal_per_mol": -24.6, "delta_g_a_to_b_kcal_per_mol": -25.7, "b_at_equilibrium": ">99"}